A distorted molecule: calculated positions (Å), relaxed positions (Å), forces (eV/Å, ±0.009) and work on the way back, half of force times distance (eV); atoms in the order of the SMILES, hydrogens last

CN(C)/C=C\C=N/c1ccc(N)cc1:

atom x y z x0 y0 z0 Fx Fy Fz work
C1 -0.759 -3.631 -0.904 -0.782 -3.678 -0.887 1.919 -5.695 5.276 0.157
N2 -0.654 -2.808 -1.909 -0.719 -2.741 -1.982 -1.999 -0.122 -6.270 0.290
C3 -1.356 -3.147 -3.254 -1.291 -3.199 -3.228 1.431 -0.655 0.531 0.070
C4 -0.630 -1.585 -1.611 -0.610 -1.394 -1.786 -0.430 9.547 -6.527 1.479
C5 -0.572 -0.665 -0.702 -0.503 -0.645 -0.657 0.846 -0.371 6.768 0.178
C6 -0.614 -1.036 0.834 -0.708 -1.026 0.728 -2.789 -6.919 -8.876 0.567
N7 -0.499 -0.217 1.625 -0.505 -0.299 1.770 2.390 8.620 10.347 0.390
C8 0.096 1.063 1.724 0.111 0.963 1.640 1.589 -4.549 -3.059 0.368
C9 -0.675 2.069 2.168 -0.526 2.084 2.171 11.389 2.437 -6.587 0.857
C10 0.097 3.279 2.023 0.070 3.336 2.115 -6.253 4.377 3.388 0.365
C11 1.244 3.558 1.461 1.339 3.497 1.559 1.233 -7.311 0.712 0.316
N12 1.981 4.578 1.383 1.923 4.770 1.459 1.791 12.669 3.294 1.289
C13 2.003 2.400 1.183 1.992 2.372 1.054 3.704 -1.884 -4.059 0.268
C14 1.585 1.132 1.140 1.385 1.123 1.090 -7.084 2.338 3.382 0.613
H15 -0.693 -4.599 -1.345 -0.579 -4.675 -1.274 0.849 -1.379 0.140 0.106
H16 -1.589 -3.829 -0.245 -1.761 -3.692 -0.398 -1.475 1.298 -0.063 0.221
H17 0.079 -3.453 -0.129 -0.024 -3.431 -0.147 -0.844 -0.459 -1.335 0.050
H18 -2.436 -3.359 -3.129 -2.379 -3.307 -3.168 0.645 0.404 -0.023 0.029
H19 -1.113 -2.485 -4.133 -1.061 -2.490 -4.019 -0.459 0.184 1.671 0.083
H20 -0.829 -4.040 -3.581 -0.866 -4.166 -3.493 -0.390 -0.588 0.212 0.054
H21 -0.732 -0.822 -2.599 -0.548 -0.856 -2.725 0.465 -2.478 1.568 -0.014
H22 -0.408 0.432 -0.726 -0.282 0.398 -0.830 -0.311 -1.007 -1.039 0.052
H23 -1.137 -1.957 1.240 -1.148 -1.994 0.935 0.728 0.179 -1.203 0.176
H24 -1.363 2.050 2.750 -1.499 1.962 2.627 -8.638 -0.582 6.222 0.230
H25 -0.442 4.268 2.503 -0.450 4.196 2.516 1.168 -2.262 -1.130 0.069
H26 1.705 5.470 2.216 1.608 5.410 2.169 0.037 -3.072 -3.303 0.168
H27 2.954 4.705 1.602 2.930 4.746 1.433 0.345 -1.752 -0.555 0.007
H28 2.988 2.436 0.565 2.981 2.476 0.628 -1.276 0.935 1.407 0.067
H29 1.846 0.311 0.595 1.906 0.259 0.701 1.415 -1.907 -0.894 0.045

Sum of the work: 8.549 eV. Energy above the relaxed shape: 9.094 eV